**Tautomeric equilibria (calculated, isolated molecules, 298.15 K, ±0.03 eV)**

| tautomer A | tautomer B | ΔH (A to B) (eV) | ΔG (A to B) (eV) | B at equilibrium (%) |
| --- | --- | --- | --- | --- |
| CP(C)c1nnc(CC(=O)c2cnc3c(n2)CC3)[nH]1 | CP(C)C1=NC(=CC(O)=C2C=NC3=C(CC3)N2)N=N1 | 1.206 | 1.239 | <1 |
| CP(C)c1nnc(CC(=O)c2cnc3c(n2)CC3)[nH]1 | CP(C)c1nc(CC(=O)C2C=NC3=CCC3=N2)n[nH]1 | 0.954 | 0.969 | <1 |
| CP(C)c1nnc(CC(=O)c2cnc3c(n2)CC3)[nH]1 | CP(C)c1nc(CC(=O)c2cnc3c(n2)CC3)n[nH]1 | -0.147 | -0.149 | >99 |
| CP(C)c1nnc(CC(=O)c2cnc3c(n2)CC3)[nH]1 | CP(C)c1nnc(CC(=O)C2C=NC3=CCC3=N2)[nH]1 | 1.176 | 1.190 | <1 |
| CC(C)CC(=NO)C1CO1 | CC(C)CC(N=O)C1CO1 | 0.790 | 0.744 | <1 |
| COC(C)(OC1CCC1F)S(=O)(=O)Nc1nccs1 | COC(C)(OC1CCC1F)S(=O)(=O)N=c1[nH]ccs1 | 0.038 | 0.066 | 7 |
| NCOC(=O)NCc1ccccc1 | NCOC(O)=NCc1ccccc1 | 0.827 | 0.825 | <1 |
| CC(=O)OCNC(=O)c1cccc(S)c1 | C=C(O)OCNC(=O)c1cccc(S)c1 | 1.149 | 1.200 | <1 |
| CC(=O)OCNC(=O)c1cccc(S)c1 | CC(=O)OCN=C(O)C1=CC=CC(=S)C1 | 1.606 | 1.631 | <1 |
| CC(=O)OCNC(=O)c1cccc(S)c1 | C=C(O)OCN=C(O)c1cccc(S)c1 | 1.720 | 1.757 | <1 |
| CC(=O)OCNC(=O)c1cccc(S)c1 | C=C(O)OCNC(=O)C1=CC=CC(=S)C1 | 2.226 | 2.275 | <1 |
| CNC(=O)C(N)CC(=O)O | CNC(O)=C(N)C=C(O)O | 1.845 | 1.889 | <1 |
| CNC(=O)C(N)CC(=O)O | CN=C(O)C(N)CC(=O)O | 0.564 | 0.599 | <1 |
| CNC(=O)C(N)CC(=O)O | CNC(=O)C(N)C=C(O)O | 0.861 | 0.885 | <1 |
| CNC(=O)C(N)CC(=O)O | CNC(O)=C(N)CC(=O)O | 1.167 | 1.183 | <1 |